**Tautomeric equilibria, calculated (isolated molecules, 298.15 K, from a machine-learned potential, ±0.6 kcal/mol)**

tautomer A,tautomer B,ΔH (A to B) (kcal/mol),ΔG (A to B) (kcal/mol),B at equilibrium (%)
CS(=O)(=O)C1=C(O)OC(S(C)(=O)=O)C1,CS(=O)(=O)C1CC(S(C)(=O)=O)C(=O)O1,-14.8,-15.1,>99
CS(=O)(=O)C1=C(O)OC(S)C1,CS(=O)(=O)C1CC(S)OC1=O,-14.4,-14.6,>99
CS(=O)(=O)C1=C(O)OC(c2ccccc2)C1,CS(=O)(=O)C1CC(c2ccccc2)OC1=O,-15.2,-15.8,>99